**Calculated isomers (isolated molecules, 298.15 K)**

C9H14O2 (±0.5 kcal/mol)

isomer: relative enthalpy (kcal/mol)
C=C(C)[C@@H]1CC[C@H](C(=O)O)C1: 0.0
C=CC[C@@H]1CC[C@@H](C(=O)O)C1: 2.8
C=C[C@@H]1CC[C@H](C(=O)OC)C1: 12.8

C14H15NO3 (±0.3 kcal/mol)

CC(=O)[C@@H]1C=CCC[C@H]1c1ccc([N+](=O)[O-])cc1: 0.0
CC(=O)[C@@H]1C=CCC[C@@H]1c1ccc([N+](=O)[O-])cc1: 1.3

C10H17NO (±0.5 kcal/mol)

CC(C)c1coc(C(C)(C)C)n1: 0.0
C=C(C)[C@@H]1NC(=O)[C@H]1C(C)(C)C: 12.5
C=C(C)C[C@@](O)(C#N)C(C)(C)C: 16.4
CC(C)C[C@@H](CN)c1ccco1: 16.6
CC(=O)C[C@@H]1C[C@H]1/C=C/N(C)C: 44.1
CC(=O)C/C=C(\C1CC1)N(C)C: 45.9

C11H21N (±0.2 kcal/mol)

CC(C)[C@@]12CCC[C@@H]1CNCC2: 0.0
CC(C)[C@@]12CCC[C@H]1CNCC2: 7.1

C15H23N3O2 (±0.3 kcal/mol)

CC[C@@H]1C[C@@H]2COCCC[C@@H]2[C@H]1[C@@H](O)c1cnncn1: 0.0
CC[C@@H]1C[C@@H]2COCCC[C@H]2[C@@H]1[C@H](O)c1cnncn1: 2.2
CC[C@@H]1C[C@H]2COCCC[C@@H]2[C@@H]1[C@@H](O)c1cnncn1: 3.3
CC[C@@H]1C[C@@H]2COCCC[C@@H]2[C@@H]1[C@H](O)c1cnncn1: 3.7

C11H20BrNO2 (±0.7 kcal/mol)

CC[C@@]1(Br)[C@H](CN)CC[C@@H](C(=O)O)[C@@H]1C: 0.0
CO[C@@H]1CC[C@@H](Br)C[C@H](NC(C)=O)CC1: 23.2